Calculated bond dissociation enthalpies (gas phase, 298.15 K, from a machine-learned potential, ±0.6 kcal/mol)

NCc1cccc(C(F)F)c1C=O:

bond: radicals formed; bond dissociation enthalpy (kcal/mol)
C-N: [NH2] + [CH2]c1cccc(C(F)F)c1C=O; 74.4
C-H: N[CH]c1cccc(C(F)F)c1C=O + [H]; 78.4
C-H: NCc1cccc(C(F)F)c1[C]=O + [H]; 88.7
C-C: [CH2]N + O=Cc1[c]cccc1C(F)F; 94.5
C-H: NCc1cccc([C](F)F)c1C=O + [H]; 94.7
C-C: NCc1[c]c(C(F)F)ccc1 + [CH]=O; 95.5
N-H: [NH]Cc1cccc(C(F)F)c1C=O + [H]; 101.0
C-C: NCc1ccc[c]c1C=O + F[CH]F; 102.5
C-F: NCc1cccc([CH]F)c1C=O + [F]; 105.5
C-H: NCc1[c]ccc(C(F)F)c1C=O + [H]; 112.9
C-H: NCc1c[c]cc(C(F)F)c1C=O + [H]; 113.1
C-H: NCc1cc[c]c(C(F)F)c1C=O + [H]; 113.5

NCc1cccc(Cl)c1C(F)(F)F:

C-N: [NH2] + [CH2]c1cccc(Cl)c1C(F)(F)F; 74.6
C-H: N[CH]c1cccc(Cl)c1C(F)(F)F + [H]; 81.0
C-Cl: NCc1ccc[c]c1C(F)(F)F + [Cl]; 91.1
C-C: [CH2]N + FC(F)(F)c1[c]cccc1Cl; 92.3
N-H: [NH]Cc1cccc(Cl)c1C(F)(F)F + [H]; 99.8
C-C: NCc1[c]c(Cl)ccc1 + F[C](F)F; 104.3
C-H: NCc1[c]ccc(Cl)c1C(F)(F)F + [H]; 112.9
C-H: NCc1c[c]cc(Cl)c1C(F)(F)F + [H]; 113.1
C-H: NCc1cc[c]c(Cl)c1C(F)(F)F + [H]; 114.9
C-F: NCc1cccc(Cl)c1[C](F)F + [F]; 118.7

NCc1ccccc1C(=O)Nc1cn[nH]n1:

C-N: [NH2] + [CH2]c1ccccc1C(=O)Nc1cn[nH]n1; 78.5
C-H: N[CH]c1ccccc1C(=O)Nc1cn[nH]n1 + [H]; 82.1
C-N: NCc1ccccc1[C]=O + [NH]c1cn[nH]n1; 88.3
C-C: [CH2]N + O=C(Nc1cn[nH]n1)c1[c]cccc1; 96.5
N-H: NCc1ccccc1C(=O)NC1=N[N]N=C1 + [H]; 98.4
N-H: NCc1ccccc1C(=O)[N]c1cn[nH]n1 + [H]; 102.3
N-H: [NH]Cc1ccccc1C(=O)Nc1cn[nH]n1 + [H]; 103.0
C-C: NCc1[c]cccc1 + O=[C]Nc1cn[nH]n1; 105.8
C-H: NCc1[c]cccc1C(=O)Nc1cn[nH]n1 + [H]; 112.4
C-H: NCc1c[c]ccc1C(=O)Nc1cn[nH]n1 + [H]; 112.9
C-H: NCc1cc[c]cc1C(=O)Nc1cn[nH]n1 + [H]; 113.0
C-H: NCc1ccc[c]c1C(=O)Nc1cn[nH]n1 + [H]; 114.1
C-N: [NH]C(=O)c1ccccc1CN + [c]1cn[nH]n1; 120.6
C-H: NCc1ccccc1C(=O)Nc1[c]n[nH]n1 + [H]; 121.2

NCc1ccccc1OCc1ccccn1:

C-O: NCc1ccccc1[O] + [CH2]c1ccccn1; 54.4
C-N: [NH2] + [CH2]c1ccccc1OCc1ccccn1; 73.5
C-H: N[CH]c1ccccc1OCc1ccccn1 + [H]; 80.9
C-H: NCc1ccccc1O[CH]c1ccccn1 + [H]; 86.2
C-C: [CH2]N + [c]1ccccc1OCc1ccccn1; 96.4
C-C: [CH2]Oc1ccccc1CN + [c]1ccccn1; 97.8
N-H: [NH]Cc1ccccc1OCc1ccccn1 + [H]; 100.7
C-O: NCc1[c]cccc1 + [O]Cc1ccccn1; 102.4
C-H: NCc1ccccc1OCc1ccc[c]n1 + [H]; 107.5
C-H: NCc1ccccc1OCc1c[c]ccn1 + [H]; 112.2
C-H: NCc1[c]cccc1OCc1ccccn1 + [H]; 112.5
C-H: NCc1ccc[c]c1OCc1ccccn1 + [H]; 112.6
C-H: NCc1cc[c]cc1OCc1ccccn1 + [H]; 112.7
C-H: NCc1c[c]ccc1OCc1ccccn1 + [H]; 113.5
C-H: NCc1ccccc1OCc1cc[c]cn1 + [H]; 113.7
C-H: NCc1ccccc1OCc1[c]cccn1 + [H]; 114.1